## Electron affinities of radicals (calculated, gas phase, 298.15 K, ±0.5 kcal/mol)

radical,anion,electron affinity (kcal/mol)
[NH]c1ccncc1Br,[NH-]c1ccncc1Br,60.5